## Geometry, computed (gas phase, Å, at the energy minimum)

11
C4H4BrNO
O -1.119 -0.421 0.941
Br -1.212 2.635 -0.212
H -0.210 1.051 -1.843
C 1.041 -0.389 -0.054
C 1.551 -1.266 0.941
C -0.867 0.888 -0.999
H -1.831 0.510 -1.323
H -0.669 -0.984 1.585
N 1.877 -1.982 1.794
C -0.253 -0.016 0.002
H 1.692 -0.027 -0.831

Structure: N#C/C=C(\O)CBr

15
C6H6N2O
N 2.570 1.246 1.612
H -0.816 0.729 1.365
C 0.594 1.487 -0.085
C -0.529 0.522 0.333
H -1.393 0.711 -0.299
N -2.432 -0.933 -2.396
C -0.147 -0.923 0.213
H 0.221 2.510 -0.074
H -0.358 -2.791 -0.733
C -1.645 -1.313 -1.633
H 1.188 -0.723 1.581
H 0.933 1.264 -1.095
C 1.729 1.398 0.833
C -0.673 -1.760 -0.698
O 0.759 -1.423 1.077

Structure: N#C/C=C(/O)CCC#N

22
C11H8N2O
C -1.754 0.579 1.616
N -2.508 3.787 2.805
O 1.694 -2.549 -1.877
C 0.306 -0.284 0.688
C 0.242 -0.698 -2.186
H 1.919 1.124 0.549
C 0.170 2.027 1.386
C 0.970 -1.519 -1.405
H 0.759 -2.371 0.501
N 0.286 -1.192 -4.717
C -1.021 -0.468 1.077
C 0.230 -0.925 -3.589
C 1.085 -1.416 0.085
H -2.780 0.434 1.920
H 0.626 2.998 1.514
C -1.157 1.830 1.772
C -1.905 2.914 2.341
H 1.607 -2.599 -2.838
H -1.483 -1.439 0.957
H -0.323 0.118 -1.769
C 0.890 0.972 0.847
H 2.146 -1.322 0.323

Structure: N#C/C=C(\O)Cc1ccc(C#N)cc1

18
C8H7NO2
C -3.095 1.164 0.538
C -2.513 -0.000 1.106
C -0.777 -0.118 -0.714
H -2.952 -0.409 2.003
O 1.397 -1.123 -0.355
N -3.564 2.119 0.075
C -1.445 -0.592 0.547
C 2.708 -0.769 -0.200
H 1.251 2.128 -0.660
H -0.104 -1.927 0.724
H -0.983 -0.848 -1.503
O -0.955 -1.708 1.121
C 0.694 0.037 -0.557
H 3.769 1.121 -0.230
C 2.848 0.571 -0.304
H -1.206 0.832 -1.020
C 1.533 1.098 -0.533
H 3.395 -1.577 -0.036

Structure: N#C/C=C(/O)Cc1ccco1

18
C8H7NO2
H -1.854 -2.858 -1.177
C -0.941 -2.293 -1.139
H -0.258 -0.306 1.516
H 1.271 1.383 -1.124
C 0.173 -0.415 -1.000
H -0.162 3.195 1.492
C -0.484 1.376 2.868
O 0.016 2.897 0.591
H -0.425 1.558 -1.523
N -0.666 1.963 3.853
H 0.766 -3.627 -1.268
C 0.269 1.056 -0.845
C -0.245 0.767 1.607
H 2.165 -1.271 -1.091
O -1.083 -0.944 -1.028
C -0.009 1.553 0.541
C 0.368 -2.633 -1.182
C 1.098 -1.403 -1.091

Structure: N#C/C=C(\O)Cc1ccco1

18
C7H9NO
C -0.857 -0.544 1.953
C 0.173 -0.170 -2.527
H -0.356 -1.907 0.075
N 0.937 2.275 -3.049
H 0.840 -0.868 -3.035
H -0.802 1.668 1.916
H -0.825 -1.325 2.697
H 1.344 -0.528 1.761
H 0.887 1.319 -0.329
C 0.454 -0.061 1.358
O -0.312 -1.751 -0.875
H -0.824 -0.327 -2.941
C -0.304 0.802 2.324
H -1.723 -0.555 1.306
C 0.150 -0.483 -1.059
H 0.100 0.925 3.316
C 0.600 1.194 -2.819
C 0.518 0.336 -0.071

Structure: N#CC/C(O)=C/C1CC1